# Reaction enthalpies from bond strengths, calculated (gas phase, 298.15 K, bond dissociation enthalpies in kJ/mol, ±2 kJ/mol)

CC#CCC(=O)OC(=O)CC(F)F + O (water) -> CO (methanol) + C#CCC(=O)OC(=O)CC(F)F: ΔH 82.7 kJ/mol
  broken: C-C in CC#CCC(=O)OC(=O)CC(F)F 531.4, O-H in O (water) 496.4
  formed: C-O in CO (methanol) 384.1, C-H in C#CCC(=O)OC(=O)CC(F)F 561.0